Isomers of C11H15NO, calculated (isolated molecules, 298.15 K, machine-learned potential, ±1 kJ/mol)

| isomer | enthalpy above the lowest of these (kJ/mol) |
| --- | --- |
| OCC[C@@H]1CC[C@H]1c1ccncc1 | 0 |
| OCC[C@@H]1CC[C@@H]1c1ccncc1 | 9 |